Geometry (calculated, isolated molecules, Å, at the energy minimum):

38
C11H20N2O2S3
C -2.95 0.98 1.52
H -2.89 -2.13 0.19
C -4.29 0.52 2.08
C -2.20 -0.28 1.12
H 2.92 0.94 -1.23
H -1.95 -0.85 2.02
H -2.39 1.57 2.24
O -0.39 -2.24 -0.19
N -0.98 0.09 0.37
N 0.02 1.01 -2.26
H -5.05 1.29 1.99
C 3.18 0.28 0.77
H 2.67 0.33 1.73
H -4.20 0.23 3.12
H 4.07 0.91 0.83
H 1.56 2.37 -2.52
C -3.17 -1.09 0.26
C 2.28 0.75 -0.36
H -3.10 1.59 0.62
H -3.21 -0.66 -0.74
H -0.56 0.95 0.72
H 1.63 -0.14 -2.88
C 0.81 -0.21 -2.16
S 0.20 -1.07 0.38
C 2.54 -1.56 -0.77
C 3.50 -1.18 0.39
H 2.12 -2.56 -0.67
C 1.45 -0.47 -0.79
H 3.34 -1.83 1.24
O 0.80 -1.18 1.68
H 4.53 -1.29 0.07
H 3.05 -1.51 -1.73
C 0.69 2.22 -1.88
H -0.83 0.90 -1.73
H 0.02 3.06 -1.97
S 1.34 2.27 -0.14
S -4.78 -0.94 1.09
H 0.18 -1.05 -2.46
SMILES: O=S(=O)(N[C@H]1CCSC1)[C@]12CCC[C@@H]1SCNC2

38
C11H20N2O2S3
S -3.37 1.96 -0.75
N -1.13 -0.27 -0.28
H -3.60 0.36 -2.56
C -3.52 -0.60 0.05
H 2.66 -1.59 -1.53
H 2.26 -1.62 1.76
H 3.21 2.40 -0.19
S 0.23 -0.64 -1.14
H 3.11 0.58 -2.39
N 0.31 -1.05 2.21
H 1.51 0.23 3.30
H 3.57 -1.26 -0.07
C 2.56 1.61 -0.55
H -0.23 0.50 3.48
H 1.79 2.06 -1.18
H 4.40 0.61 -1.18
H -3.29 -1.33 0.82
C 0.56 0.24 2.77
C -3.70 0.80 0.62
C -2.80 0.66 -1.89
O 0.47 0.33 -2.18
H 1.00 -2.48 0.87
C 2.84 -0.85 -0.76
H -2.99 1.00 1.43
C 1.93 0.85 0.60
H -0.60 -1.07 1.77
C 3.32 0.51 -1.32
C -2.40 -0.51 -0.98
O 0.09 -2.01 -1.52
H -1.95 1.03 -2.46
H 2.74 0.64 1.32
H -4.71 0.96 1.00
H -1.05 0.69 0.06
H -4.43 -0.91 -0.46
C 1.57 -0.54 0.07
H -2.30 -1.44 -1.55
S 0.65 1.66 1.58
C 1.30 -1.50 1.24
SMILES: O=S(=O)(N[C@H]1CCSC1)[C@@]12CCC[C@H]1SCNC2

28
C10H13NO2S2
H -2.08 -2.26 -2.71
H -0.31 -0.77 3.58
S -0.92 1.94 2.17
C 0.31 1.28 3.37
H 1.33 1.23 0.74
H -0.05 1.46 4.38
H -1.91 -0.22 1.63
C -0.30 -1.51 -1.80
C 0.25 -0.37 1.56
N 1.38 0.22 0.83
H 1.44 -0.58 3.36
H -0.06 -2.42 -1.27
C -0.83 0.86 -3.17
O 2.14 -1.85 -0.26
C 0.29 0.78 -2.36
H 0.98 1.61 -2.27
C 0.55 -0.41 -1.67
C -1.06 0.36 1.27
O 2.93 0.38 -1.04
H 0.20 -1.42 1.28
H -2.57 -0.16 -3.92
H -1.20 0.57 0.21
C 0.46 -0.20 3.06
C -1.69 -0.23 -3.29
H -1.03 1.77 -3.72
C -1.42 -1.41 -2.61
S 1.91 -0.47 -0.55
H 1.24 1.82 3.23
SMILES: O=S(=O)(N[C@H]1CCSC1)c1ccccc1